Computed electron affinities of radicals (gas phase, 298.15 K, ±2 kJ/mol):

radical: anion, electron affinity (kJ/mol)
COCOC(=O)[C](C)N: COCOC(=O)[C-](C)N, 100
COCOC(=O)C(C)[NH]: COCOC(=O)C(C)[NH-], 141
[NH]N1CC(C=O)CC1=O: [NH-]N1CC(C=O)CC1=O, 124
NN1C[C](C=O)CC1=O: NN1C[C-](C=O)CC1=O, 204
NN1CC(C=O)[CH]C1=O: NN1CC(C=O)[CH-]C1=O, 213
CC[CH]C(=O)Cl: CC[CH-]C(=O)Cl, 233
[NH]S(=O)(=O)c1ccon1: [NH-]S(=O)(=O)c1ccon1, 360
[C]#CC1NCCCN1: [C-]#CC1NCCCN1, 295
C#CC1[N]CCCN1: C#CC1[N-]CCCN1, 125
[CH2]S(=O)N1CC1: [CH2-]S(=O)N1CC1, 175
[O]C(=O)C1OC1CO: O=C([O-])C1OC1CO, 391
O=C(O)[C]1OC1CO: O=C(O)[C-]1OC1CO, 214
[NH]c1cnccc1C=O: [NH-]c1cnccc1C=O, 254
[C]#CC1CCN(CN)C1: [C-]#CC1CCN(CN)C1, 292
C#CC1CCN(C[NH])C1: C#CC1CCN(C[NH-])C1, 112